## Computed conformers (isolated molecules, atoms numbered as in the SMILES, hydrogens last, ±0.004 eV)

### C#CCC[C@](N)(O)[S@](C)=O

| conformer | shape | ΔE (eV) |
| --- | --- | --- |
| 1 | C2-C3-C4-C5 179°; C3-C4-C5-N6 73°; C4-C5-N6-H16 -156°; C4-C5-O7-H18 -81°; C4-C5-S8-C9 -169°; hydrogen bond O7-H···O10 1.96 Å | 0.000 |
| 2 | C2-C3-C4-C5 178°; C3-C4-C5-N6 -53°; C4-C5-N6-H16 -41°; C4-C5-O7-H18 -80°; C4-C5-S8-C9 -171°; hydrogen bond O7-H···O10 1.98 Å | 0.000 |
| 3 | C2-C3-C4-C5 179°; C3-C4-C5-N6 178°; C4-C5-N6-H16 -66°; C4-C5-O7-H18 -173°; C4-C5-S8-C9 -70° | 0.047 |
| 4 | C2-C3-C4-C5 177°; C3-C4-C5-N6 66°; C4-C5-N6-H16 172°; C4-C5-O7-H18 -171°; C4-C5-S8-C9 -71° | 0.054 |

### C#CCC[C@](N)(O)[S@@](C)=O

| conformer | shape | ΔE (eV) |
| --- | --- | --- |
| 1 | C2-C3-C4-C5 -78°; C3-C4-C5-N6 -54°; C4-C5-N6-H16 176°; C4-C5-O7-H18 -165°; C4-C5-S8-C9 56°; hydrogen bond O7-H···O10 2.04 Å | 0.000 |
| 2 | C2-C3-C4-C5 -179°; C3-C4-C5-N6 -59°; C4-C5-N6-H16 -65°; C4-C5-O7-H18 -164°; C4-C5-S8-C9 55°; hydrogen bond O7-H···O10 2.07 Å | 0.001 |
| 3 | C2-C3-C4-C5 65°; C3-C4-C5-N6 56°; C4-C5-N6-H16 74°; C4-C5-O7-H18 40°; C4-C5-S8-C9 173° | 0.003 |
| 4 | C2-C3-C4-C5 -73°; C3-C4-C5-N6 77°; C4-C5-N6-H16 -165°; C4-C5-O7-H18 -75°; C4-C5-S8-C9 -46°; hydrogen bond O7-H···O10 2.18 Å | 0.004 |
| 5 | C2-C3-C4-C5 -71°; C3-C4-C5-N6 66°; C4-C5-N6-H16 -34°; C4-C5-O7-H18 152°; C4-C5-S8-C9 168°; hydrogen bond N6-H···O10 2.16 Å | 0.061 |